## Calculated bonds broken and formed (gas phase, 298.15 K, bond dissociation enthalpies in kcal/mol, machine-learned potential, ±0.6 kcal/mol)

CC1CCC(Cl)CC1 + chloromethane, CCl → CC1CCC(C)CC1 + chlorine, ClCl: ΔH 22.9 kcal/mol
  broken: C-Cl in CC1CCC(Cl)CC1 86.4, C-Cl in chloromethane, CCl 83.6
  formed: C-C in CC1CCC(C)CC1 89.3, Cl-Cl in chlorine, ClCl 57.8

C=C(COC=COC)c1ccc(Cl)cc1 + methane, C → C=C(CC)c1ccc(Cl)cc1 + COC=CO: ΔH -8.3 kcal/mol
  broken: C-O in C=C(COC=COC)c1ccc(Cl)cc1 41.0, C-H in methane, C 104.7
  formed: C-C in C=C(CC)c1ccc(Cl)cc1 76.0, O-H in COC=CO 78.0

CC=Cc1cccc(C(C)=O)c1 + chloromethane, CCl → methane, C + CC=Cc1cc(C(C)=O)ccc1Cl: ΔH -4.9 kcal/mol
  broken: H-C in CC=Cc1cccc(C(C)=O)c1 112.1, C-Cl in chloromethane, CCl 83.6
  formed: H-C in methane, C 104.7, C-Cl in CC=Cc1cc(C(C)=O)ccc1Cl 95.9